**Calculated reaction enthalpies from bond strengths (gas phase, 298.15 K, bond dissociation enthalpies in kcal/mol, ±0.5 kcal/mol)**

CC(=O)OC(C)CCl + chloromethane (CCl) → methane (C) + CC(CCl)OC(=O)CCl
Broken: H-C in CC(=O)OC(C)CCl 98.6, C-Cl in chloromethane (CCl) 83.6
Formed: H-C in methane (C) 104.7, C-Cl in CC(CCl)OC(=O)CCl 76.3
ΔH = 182.2 - 181.0 = 1.2 kcal/mol